## Computed geometry (gas phase, Å, at the energy minimum)

### N#CCc1ccc(Cc2ccccc2)[nH]1, C13H12N2

27
N#CCc1ccc(Cc2ccccc2)[nH]1 C13H12N2
N -1.46 -4.19 0.68
C -1.28 -3.42 1.51
C -1.05 -2.37 2.52
C 0.06 -1.45 2.12
C 1.00 -0.81 2.89
C 1.77 0.00 2.01
C 1.28 -0.17 0.74
C 1.71 0.41 -0.57
C 0.56 1.03 -1.34
C -0.13 2.11 -0.80
C -1.19 2.68 -1.49
C -1.58 2.17 -2.72
C -0.90 1.09 -3.26
C 0.17 0.52 -2.57
N 0.23 -1.05 0.82
H -1.99 -1.84 2.66
H -0.80 -2.85 3.47
H 1.12 -0.92 3.95
H 2.60 0.64 2.28
H 2.17 -0.37 -1.19
H 2.47 1.16 -0.37
H 0.16 2.51 0.17
H -1.72 3.53 -1.07
H -2.41 2.61 -3.26
H -1.20 0.68 -4.22
H 0.70 -0.32 -3.00
H -0.31 -1.37 0.04

Rotational constants (GHz): 0.960, 0.362, 0.305

### N#Cc1ccc(-c2ccc(C3CC3)[nH]2)cc1, C14H12N2

28
N#Cc1ccc(-c2ccc(C3CC3)[nH]2)cc1 C14H12N2
N -3.46 -5.82 1.07
C -2.83 -4.86 0.98
C -2.04 -3.66 0.87
C -2.30 -2.74 -0.15
C -1.54 -1.60 -0.25
C -0.50 -1.33 0.65
C 0.32 -0.13 0.55
C 1.55 0.17 1.10
C 1.92 1.46 0.66
C 0.91 1.93 -0.15
C 0.75 3.20 -0.88
C 1.97 3.91 -1.39
C 1.03 3.25 -2.36
N -0.05 0.95 -0.22
C -0.25 -2.27 1.66
C -1.00 -3.42 1.77
H -3.10 -2.94 -0.85
H -1.74 -0.91 -1.07
H 2.13 -0.49 1.73
H 2.82 2.00 0.91
H -0.06 3.84 -0.53
H 1.97 4.99 -1.34
H 2.92 3.43 -1.21
H 0.41 3.88 -2.97
H 1.36 2.33 -2.82
H -0.91 1.04 -0.71
H 0.54 -2.08 2.38
H -0.80 -4.13 2.56

Rotational constants (GHz): 2.057, 0.208, 0.191

### N#Cc1ccc(-c2ccc(N)cc2)[nH]1, C11H9N3

23
N#Cc1ccc(-c2ccc(N)cc2)[nH]1 C11H9N3
N -1.74 -2.30 4.96
C -1.51 -2.20 3.83
C -1.22 -2.07 2.45
C -1.39 -2.96 1.41
C -0.93 -2.31 0.24
C -0.49 -1.05 0.59
C 0.07 0.03 -0.22
C -0.09 1.37 0.14
C 0.45 2.39 -0.64
C 1.16 2.09 -1.80
N 1.75 3.10 -2.55
C 1.32 0.75 -2.17
C 0.78 -0.26 -1.38
N -0.68 -0.92 1.94
H -1.82 -3.94 1.49
H -0.95 -2.71 -0.76
H -0.67 1.63 1.01
H 0.31 3.42 -0.35
H 1.91 2.87 -3.52
H 1.32 4.01 -2.45
H 1.88 0.50 -3.06
H 0.94 -1.29 -1.67
H -0.37 -0.14 2.49

Rotational constants (GHz): 2.395, 0.308, 0.277